Molecules relaxed and distorted, calculated positions (Å). Atoms in the order of the SMILES, hydrogens last

O[C@H]1C[C@@H]1c1cccs1:

1311 meV higher:
{"atoms": ["O", "C", "C", "C", "C", "C", "C", "C", "S", "H", "H", "H", "H", "H", "H", "H", "H"],
 "positions": [[1.594, -2.748, 0.54], [0.647, -1.917, 0.169], [-0.248, -1.556, 1.339], [0.615, -0.546, 0.714], [0.191, 0.673, -0.018], [-1.177, 1.049, -0.206], [-1.271, 2.208, -1.105], [-0.055, 2.602, -1.501], [1.286, 1.617, -0.932], [2.377, -2.584, -0.102], [0.177, -2.041, -0.778], [-0.047, -1.992, 2.272], [-1.47, -1.388, 1.122], [1.514, -0.259, 1.418], [-1.98, 0.588, 0.319], [-2.193, 2.682, -1.254], [0.159, 3.399, -2.118]]}

Relaxed:
{"atoms": ["O", "C", "C", "C", "C", "C", "C", "C", "S", "H", "H", "H", "H", "H", "H", "H", "H"],
 "positions": [[1.624, -2.778, 0.506], [0.598, -1.884, 0.2], [-0.307, -1.533, 1.323], [0.643, -0.49, 0.779], [0.129, 0.65, -0.003], [-1.158, 1.085, -0.16], [-1.268, 2.206, -1.031], [-0.059, 2.607, -1.52], [1.212, 1.62, -0.932], [2.373, -2.578, -0.06], [0.163, -1.984, -0.787], [-0.057, -1.953, 2.285], [-1.36, -1.427, 1.116], [1.511, -0.296, 1.396], [-1.998, 0.628, 0.34], [-2.199, 2.695, -1.274], [0.153, 3.429, -2.182]]}

C#Cc1ncccc1[C@H]1CO1:

1580 meV higher:
{"atoms": ["C", "C", "C", "N", "C", "C", "C", "C", "C", "C", "O", "H", "H", "H", "H", "H", "H", "H"],
 "positions": [[1.331, 2.3, 1.906], [0.977, 1.877, 0.901], [0.49, 1.126, -0.214], [0.365, 1.765, -1.317], [-0.007, 1.105, -2.426], [-0.374, -0.254, -2.508], [-0.325, -0.971, -1.257], [0.162, -0.232, -0.152], [0.17, -0.973, 1.248], [-1.001, -1.49, 1.756], [-0.133, -2.403, 1.162], [1.746, 2.867, 2.816], [0.035, 1.696, -3.413], [-0.683, -0.651, -3.418], [-0.556, -1.925, -1.192], [0.922, -0.731, 1.868], [-2.034, -1.369, 1.262], [-1.109, -1.569, 2.901]]}

Relaxed:
{"atoms": ["C", "C", "C", "N", "C", "C", "C", "C", "C", "C", "O", "H", "H", "H", "H", "H", "H", "H"],
 "positions": [[1.341, 2.363, 1.921], [0.957, 1.792, 0.931], [0.496, 1.075, -0.225], [0.448, 1.759, -1.377], [0.019, 1.11, -2.458], [-0.375, -0.224, -2.449], [-0.321, -0.923, -1.254], [0.118, -0.27, -0.109], [0.176, -0.971, 1.197], [-1.042, -1.523, 1.801], [-0.084, -2.373, 1.166], [1.682, 2.884, 2.781], [-0.009, 1.687, -3.373], [-0.707, -0.699, -3.361], [-0.6, -1.966, -1.191], [0.98, -0.677, 1.86], [-1.976, -1.414, 1.266], [-1.105, -1.628, 2.876]]}

O=C[C@H]1CCO1:

Relaxed:
{"atoms": ["O", "C", "C", "C", "C", "O", "H", "H", "H", "H", "H", "H"],
 "positions": [[2.367, -0.566, 0.653], [1.252, -1.002, 0.793], [0.01, -0.15, 0.742], [0.004, 0.981, -0.289], [-1.091, 0.156, -0.977], [-1.05, -0.853, 0.065], [1.064, -2.077, 0.963], [-0.272, 0.124, 1.763], [0.939, 1.089, -0.83], [-0.317, 1.944, 0.091], [-0.832, -0.268, -1.945], [-2.073, 0.623, -1.029]]}

1022 meV higher:
{"atoms": ["O", "C", "C", "C", "C", "O", "H", "H", "H", "H", "H", "H"],
 "positions": [[2.377, -0.57, 0.657], [1.368, -1.015, 0.782], [0.044, -0.113, 0.739], [-0.069, 0.995, -0.236], [-1.108, 0.103, -0.968], [-1.075, -0.873, 0.037], [1.044, -2.121, 1.046], [-0.298, 0.157, 1.765], [0.865, 1.048, -0.901], [-0.311, 1.977, 0.108], [-0.847, -0.243, -1.979], [-2.019, 0.649, -1.007]]}

C[S@](=O)[C@@](N)(O)Cc1ccco1:

Relaxed:
{"atoms": ["C", "S", "O", "C", "N", "O", "C", "C", "C", "C", "C", "O", "H", "H", "H", "H", "H", "H", "H", "H", "H", "H", "H"],
 "positions": [[1.52, 2.49, -2.082], [-0.124, 2.215, -1.424], [-0.277, 3.187, -0.294], [0.236, 0.627, -0.501], [0.908, -0.284, -1.363], [1.014, 1.011, 0.592], [-1.14, 0.101, -0.08], [-1.058, -1.084, 0.809], [-1.205, -1.26, 2.144], [-0.968, -2.649, 2.402], [-0.691, -3.212, 1.204], [-0.742, -2.276, 0.214], [1.716, 1.772, -2.875], [2.242, 2.414, -1.272], [1.511, 3.501, -2.483], [1.904, -0.116, -1.333], [0.736, -1.24, -1.08], [0.694, 1.898, 0.846], [-1.714, -0.137, -0.977], [-1.654, 0.9, 0.454], [-1.447, -0.491, 2.855], [-1.002, -3.155, 3.351], [-0.459, -4.212, 0.892]]}

1235 meV higher:
{"atoms": ["C", "S", "O", "C", "N", "O", "C", "C", "C", "C", "C", "O", "H", "H", "H", "H", "H", "H", "H", "H", "H", "H", "H"],
 "positions": [[1.52, 2.49, -2.082], [-0.124, 2.215, -1.424], [-0.277, 3.187, -0.294], [0.081, 0.551, -0.719], [0.908, -0.284, -1.363], [1.014, 1.011, 0.592], [-1.14, 0.101, -0.08], [-1.058, -1.084, 0.809], [-1.205, -1.26, 2.144], [-0.968, -2.649, 2.402], [-0.691, -3.212, 1.204], [-0.742, -2.276, 0.214], [1.716, 1.772, -2.875], [2.242, 2.414, -1.272], [1.511, 3.501, -2.483], [1.904, -0.116, -1.333], [0.736, -1.24, -1.08], [0.694, 1.898, 0.846], [-1.714, -0.137, -0.977], [-1.654, 0.9, 0.454], [-1.447, -0.491, 2.855], [-1.002, -3.155, 3.351], [-0.459, -4.212, 0.892]]}